# Conformers, calculated (isolated molecules, atoms numbered as in the SMILES, hydrogens last, machine-learned potential, ±0.4 kJ/mol)

## C[C@H](COC(F)(F)F)[Si](C)(C)c1ccnc(CCc2ccon2)n1

| conformer | shape | energy above the lowest (kJ/mol) |
| --- | --- | --- |
| 1 | C1-C2-C3-O4 -72°; C2-C3-O4-C5 -172°; C3-O4-C5-F6 -179°; C1-C2-Si9-C10 170°; C2-Si9-C12-C13 122° | 0.00 |
| 2 | C1-C2-C3-O4 -74°; C2-C3-O4-C5 -170°; C3-O4-C5-F6 -180°; C1-C2-Si9-C10 -84°; C2-Si9-C12-C13 -129° | 4.09 |
| 3 | C1-C2-C3-O4 -175°; C2-C3-O4-C5 167°; C3-O4-C5-F6 59°; C1-C2-Si9-C10 -26°; C2-Si9-C12-C13 131° | 4.42 |
| 4 | C1-C2-C3-O4 55°; C2-C3-O4-C5 94°; C3-O4-C5-F6 179°; C1-C2-Si9-C10 -71°; C2-Si9-C12-C13 -143° | 7.01 |
| 5 | C1-C2-C3-O4 60°; C2-C3-O4-C5 103°; C3-O4-C5-F6 64°; C1-C2-Si9-C10 61°; C2-Si9-C12-C13 -130° | 12.74 |

## O=C(OCC(F)(F)F)[C@H](O)Br

| conformer | shape | energy above the lowest (kJ/mol) |
| --- | --- | --- |
| 1 | O1-C2-O3-C4 2°; C2-O3-C4-C5 -104°; O3-C4-C5-F6 -61°; O1-C2-C9-O10 21°; C2-C9-O10-H15 -30°; hydrogen bond O10-H···O1 2.19 Å | 0.00 |
| 2 | O1-C2-O3-C4 4°; C2-O3-C4-C5 178°; O3-C4-C5-F6 -61°; O1-C2-C9-O10 21°; C2-C9-O10-H15 -30°; hydrogen bond O10-H···O1 2.19 Å | 0.00 |
| 3 | O1-C2-O3-C4 6°; C2-O3-C4-C5 99°; O3-C4-C5-F6 61°; O1-C2-C9-O10 21°; C2-C9-O10-H15 -31°; hydrogen bond O10-H···O1 2.20 Å | 0.69 |
| 4 | O1-C2-O3-C4 0°; C2-O3-C4-C5 106°; O3-C4-C5-F6 60°; O1-C2-C9-O10 -144°; C2-C9-O10-H15 -45° | 7.69 |
| 5 | O1-C2-O3-C4 -5°; C2-O3-C4-C5 -101°; O3-C4-C5-F6 60°; O1-C2-C9-O10 -143°; C2-C9-O10-H15 -49° | 8.67 |

## N[C@H]1CCC=C[C@@H]1c1ccco1

| conformer | shape | energy above the lowest (kJ/mol) |
| --- | --- | --- |
| 1 | H13-N1-C2-C3 66°; C6-C7-C8-C9 123° | 0.00 |
| 2 | H13-N1-C2-C3 -175°; C6-C7-C8-C9 -22° | 1.20 |
| 3 | H13-N1-C2-C3 -71°; C6-C7-C8-C9 -17° | 2.02 |
| 4 | H13-N1-C2-C3 54°; C6-C7-C8-C9 123° | 8.51 |
| 5 | H13-N1-C2-C3 62°; C6-C7-C8-C9 116° | 8.55 |

## C=C[C@H](CO)C[C@H]([SiH3])C=C

| conformer | shape | energy above the lowest (kJ/mol) |
| --- | --- | --- |
| 1 | C1-C2-C3-C4 -106°; C2-C3-C4-O5 62°; C3-C4-O5-H17 -49°; C2-C3-C6-C7 -58°; C3-C6-C7-Si8 -62° | 0.00 |
| 2 | C1-C2-C3-C4 -112°; C2-C3-C4-O5 -67°; C3-C4-O5-H17 74°; C2-C3-C6-C7 -180°; C3-C6-C7-Si8 179° | 3.69 |
| 3 | C1-C2-C3-C4 -114°; C2-C3-C4-O5 179°; C3-C4-O5-H17 -69°; C2-C3-C6-C7 -62°; C3-C6-C7-Si8 -65° | 5.36 |
| 4 | C1-C2-C3-C4 -113°; C2-C3-C4-O5 -179°; C3-C4-O5-H17 91°; C2-C3-C6-C7 71°; C3-C6-C7-Si8 -147° | 7.64 |
| 5 | C1-C2-C3-C4 -116°; C2-C3-C4-O5 -178°; C3-C4-O5-H17 -179°; C2-C3-C6-C7 -148°; C3-C6-C7-Si8 -170° | 8.38 |

## C=C[C@H](CO)C[C@@H]([SiH3])C=C

| conformer | shape | energy above the lowest (kJ/mol) |
| --- | --- | --- |
| 1 | C1-C2-C3-C4 -110°; C2-C3-C4-O5 62°; C3-C4-O5-H17 -47°; C2-C3-C6-C7 -64°; C3-C6-C7-Si8 172° | 0.00 |
| 2 | C1-C2-C3-C4 -120°; C2-C3-C4-O5 175°; C3-C4-O5-H17 -178°; C2-C3-C6-C7 -70°; C3-C6-C7-Si8 170° | 3.24 |
| 3 | C1-C2-C3-C4 -124°; C2-C3-C4-O5 -66°; C3-C4-O5-H17 -92°; C2-C3-C6-C7 176°; C3-C6-C7-Si8 148° | 7.37 |
| 4 | C1-C2-C3-C4 112°; C2-C3-C4-O5 59°; C3-C4-O5-H17 -175°; C2-C3-C6-C7 -70°; C3-C6-C7-Si8 173° | 9.50 |
| 5 | C1-C2-C3-C4 -122°; C2-C3-C4-O5 -179°; C3-C4-O5-H17 -175°; C2-C3-C6-C7 75°; C3-C6-C7-Si8 174° | 10.09 |

## CC(C)CO/C=C/CO

| conformer | shape | energy above the lowest (kJ/mol) |
| --- | --- | --- |
| 1 | C1-C2-C4-O5 61°; C2-C4-O5-C6 180°; C4-O5-C6-C7 -1°; C6-C7-C8-O9 -116°; C7-C8-O9-H23 51° | 0.00 |
| 2 | C1-C2-C4-O5 61°; C2-C4-O5-C6 180°; C4-O5-C6-C7 -1°; C6-C7-C8-O9 -116°; C7-C8-O9-H23 50° | 1.41 |
| 3 | C1-C2-C4-O5 -60°; C2-C4-O5-C6 -81°; C4-O5-C6-C7 -1°; C6-C7-C8-O9 -117°; C7-C8-O9-H23 51° | 4.68 |
| 4 | C1-C2-C4-O5 -176°; C2-C4-O5-C6 -179°; C4-O5-C6-C7 -1°; C6-C7-C8-O9 -116°; C7-C8-O9-H23 -169° | 5.76 |
| 5 | C1-C2-C4-O5 -63°; C2-C4-O5-C6 180°; C4-O5-C6-C7 -1°; C6-C7-C8-O9 -108°; C7-C8-O9-H23 -57° | 6.46 |